**Bond lengths and angles of CP(C)COC(=O)CCCl (computed, gas phase, atoms numbered as in the SMILES, hydrogens last)**

bond: length (Å)
C1-P2: 1.834
P2-C3: 1.834
P2-C4: 1.838
C4-O5: 1.442
O5-C6: 1.342
C6=O7: 1.204
C6-C8: 1.506
C8-C9: 1.512
C9-Cl10: 1.785

angle: value (degrees)
C1-P2-C3: 99.9
C1-P2-C4: 99.6
C3-P2-C4: 99.6
P2-C4-O5: 111.7
C4-O5-C6: 115.1
O5-C6-O7: 124.1
O5-C6-C8: 110.9
O7-C6-C8: 125.0
C6-C8-C9: 111.0
C8-C9-Cl10: 109.9